**Electron affinities of radicals, calculated (isolated molecules, 298.15 K, ±0.5 kcal/mol)**

radical	anion	electron affinity (kcal/mol)
[CH2]C(=O)Oc1coc(OC)c1	[CH2-]C(=O)Oc1coc(OC)c1	48.2